Enthalpies of homolysis of Cc1nc(N)cs1 (calculated, isolated molecules, 298.15 K, machine-learned potential, ±1.8 kJ/mol)

{"bond": "C-H", "radicals_formed": "[CH2]c1nc(N)cs1 + [H]", "enthalpy_of_homolysis_kj_per_mol": 362.4}
{"bond": "N-H", "radicals_formed": "Cc1nc([NH])cs1 + [H]", "enthalpy_of_homolysis_kj_per_mol": 367.1}
{"bond": "C-C", "radicals_formed": "[CH3] + Nc1cs[c]n1", "enthalpy_of_homolysis_kj_per_mol": 438.3}
{"bond": "C-N", "radicals_formed": "Cc1n[c]cs1 + [NH2]", "enthalpy_of_homolysis_kj_per_mol": 447.0}
{"bond": "C-H", "radicals_formed": "Cc1nc(N)[c]s1 + [H]", "enthalpy_of_homolysis_kj_per_mol": 498.2}